Bond dissociation enthalpies (computed, gas phase, 298.15 K, from a machine-learned potential, ±0.5 kcal/mol):

C=C(C)P(C)C:

bond	radicals formed	bond dissociation enthalpy (kcal/mol)
C-P	C=C(C)[P]C + [CH3]	70.1
C-P	C=[C]C + C[P]C	80.3
C-H	[CH2]C(=C)P(C)C + [H]	88.8
C-C	C=[C]P(C)C + [CH3]	91.9
C-H	[CH2]P(C)C(=C)C + [H]	97.1
C-H	[CH]=C(C)P(C)C + [H]	108.6

NC(=O)c1cncc(C(F)(F)F)c1:

bond	radicals formed	bond dissociation enthalpy (kcal/mol)
C-N	[NH2] + O=[C]c1cncc(C(F)(F)F)c1	99.4
C-C	N[C]=O + FC(F)(F)c1c[c]cnc1	100.5
C-H	NC(=O)c1[c]ncc(C(F)(F)F)c1 + [H]	105.2
C-H	NC(=O)c1cn[c]c(C(F)(F)F)c1 + [H]	108.5
C-C	NC(=O)c1c[c]cnc1 + F[C](F)F	109.1
N-H	[NH]C(=O)c1cncc(C(F)(F)F)c1 + [H]	111.3
C-H	NC(=O)c1[c]c(C(F)(F)F)cnc1 + [H]	112.0
C-F	NC(=O)c1cncc([C](F)F)c1 + [F]	118.7

C#CCS(=O)(=O)NCSC:

bond	radicals formed	bond dissociation enthalpy (kcal/mol)
C-S	C#C[CH2] + CSCN[S](=O)=O	61.6
C-S	C#CCS(=O)(=O)N[CH2] + C[S]	70.8
N-S	C#CC[S](=O)=O + CSC[NH]	75.9
C-S	C#CCS(=O)(=O)NC[S] + [CH3]	76.0
C-N	C#CCS([NH])(=O)=O + [CH2]SC	83.4
C-H	C#C[CH]S(=O)(=O)NCSC + [H]	91.6
C-H	C#CCS(=O)(=O)N[CH]SC + [H]	92.0
C-H	C#CCS(=O)(=O)NCS[CH2] + [H]	96.1
N-H	C#CCS(=O)(=O)[N]CSC + [H]	102.6
C-C	[C]#C + [CH2]S(=O)(=O)NCSC	125.0
C-H	[C]#CCS(=O)(=O)NCSC + [H]	134.0

COc1ccc(COC(=O)O)cc1:

bond	radicals formed	bond dissociation enthalpy (kcal/mol)
C-O	[CH3] + [O]c1ccc(COC(=O)O)cc1	65.8
C-O	[CH2]c1ccc(OC)cc1 + [O]C(=O)O	77.4
C-H	COc1ccc([CH]OC(=O)O)cc1 + [H]	87.3
C-H	[CH2]Oc1ccc(COC(=O)O)cc1 + [H]	97.8
C-O	C[O] + O=C(O)OCc1cc[c]cc1	102.3
C-O	COc1ccc(C[O])cc1 + O=[C]O	102.3
C-C	COc1cc[c]cc1 + [CH2]OC(=O)O	104.0
O-H	COc1ccc(COC([O])=O)cc1 + [H]	109.9
C-O	COc1ccc(CO[C]=O)cc1 + [OH]	111.3
C-H	COc1[c]cc(COC(=O)O)cc1 + [H]	112.7
C-H	COc1c[c]c(COC(=O)O)cc1 + [H]	112.8